Calculated deprotonation enthalpies of NC(=O)c1cccc([N+](=O)[O-])c1[N+](=O)[O-] (gas phase, 298.15 K, ±3 kJ/mol)

| ion formed | atom | deprotonation enthalpy (kJ/mol) |
| --- | --- | --- |
| [NH-]C(=O)c1cccc([N+](=O)[O-])c1[N+](=O)[O-] | N | 1418 |